**Bond strengths, calculated (isolated molecules, 298.15 K, ±0.6 kcal/mol)**

**C#CCC(CC=O)C[Si](C)(C)C**

| bond | radicals formed | bond dissociation enthalpy (kcal/mol) |
| --- | --- | --- |
| C-C | [C]#C + [CH2]C(CC=O)C[Si](C)(C)C | 126.3 |
| C-C | C#C[CH2] + C[Si](C)(C)C[CH]CC=O | 75.2 |
| C-C | C#CC[CH]C[Si](C)(C)C + [CH2]C=O | 80.5 |
| C-C | C#CCC([CH2])C[Si](C)(C)C + formyl radical, [CH]=O | 84.9 |
| C-C | C#CC[CH]CC=O + [CH2][Si](C)(C)C | 86.6 |
| C-Si | C#CCC([CH2])CC=O + C[Si](C)C | 90.3 |
| C-Si | C#CCC(CC=O)C[Si](C)C + methyl radical, [CH3] | 92.5 |
| C-H | [C]#CCC(CC=O)C[Si](C)(C)C + hydrogen atom, [H] | 132.9 |
| C-H | C#C[CH]C(CC=O)C[Si](C)(C)C + hydrogen atom, [H] | 89.4 |
| C-H | C#CC[C](CC=O)C[Si](C)(C)C + hydrogen atom, [H] | 95.5 |
| C-H | C#CCC([CH]C=O)C[Si](C)(C)C + hydrogen atom, [H] | 90.9 |
| C-H | C#CCC(C[C]=O)C[Si](C)(C)C + hydrogen atom, [H] | 89.2 |
| C-H | C#CCC([CH][Si](C)(C)C)CC=O + hydrogen atom, [H] | 96.9 |
| C-H | C#CCC(CC=O)C[Si]([CH2])(C)C + hydrogen atom, [H] | 100.6 |

**CSc1cc(Cc2ccccc2)n[nH]1**

| bond | radicals formed | bond dissociation enthalpy (kcal/mol) |
| --- | --- | --- |
| C-S | methyl radical, [CH3] + [S]c1cc(Cc2ccccc2)n[nH]1 | 62.9 |
| C-S | C[S] + [c]1cc(Cc2ccccc2)n[nH]1 | 92.8 |
| C-C | CSc1c[c]n[nH]1 + benzyl radical, [CH2]c1ccccc1 | 96.5 |
| C-C | [CH2]c1cc(SC)[nH]n1 + phenyl radical, [c]1ccccc1 | 93.1 |
| C-H | [CH2]Sc1cc(Cc2ccccc2)n[nH]1 + hydrogen atom, [H] | 95.5 |
| C-H | CSc1[c]c(Cc2ccccc2)n[nH]1 + hydrogen atom, [H] | 120.9 |
| C-H | CSc1cc([CH]c2ccccc2)n[nH]1 + hydrogen atom, [H] | 82.1 |
| C-H | CSc1cc(Cc2[c]cccc2)n[nH]1 + hydrogen atom, [H] | 112.6 |
| C-H | CSc1cc(Cc2c[c]ccc2)n[nH]1 + hydrogen atom, [H] | 112.4 |
| C-H | CSc1cc(Cc2cc[c]cc2)n[nH]1 + hydrogen atom, [H] | 112.8 |
| N-H | CSC1=CC(Cc2ccccc2)=N[N]1 + hydrogen atom, [H] | 97.0 |

**CSCC(=O)CC(C)C**

| bond | radicals formed | bond dissociation enthalpy (kcal/mol) |
| --- | --- | --- |
| C-S | methyl radical, [CH3] + CC(C)CC(=O)C[S] | 75.5 |
| C-S | C[S] + [CH2]C(=O)CC(C)C | 68.3 |
| C-C | [CH2]SC + CC(C)C[C]=O | 76.9 |
| C-C | CSC[C]=O + [CH2]C(C)C | 85.5 |
| C-C | [CH2]C(=O)CSC + isopropyl radical, C[CH]C | 82.8 |
| C-C | C[CH]CC(=O)CSC + methyl radical, [CH3] | 88.9 |
| C-H | [CH2]SCC(=O)CC(C)C + hydrogen atom, [H] | 94.5 |
| C-H | CS[CH]C(=O)CC(C)C + hydrogen atom, [H] | 85.5 |
| C-H | CSCC(=O)[CH]C(C)C + hydrogen atom, [H] | 92.0 |
| C-H | CSCC(=O)C[C](C)C + hydrogen atom, [H] | 96.9 |
| C-H | [CH2]C(C)CC(=O)CSC + hydrogen atom, [H] | 101.8 |

**CC(C)(C)c1nc(C=O)c[nH]1**

| bond | radicals formed | bond dissociation enthalpy (kcal/mol) |
| --- | --- | --- |
| C-C | methyl radical, [CH3] + C[C](C)c1nc(C=O)c[nH]1 | 76.1 |
| C-C | tert-butyl radical, C[C](C)C + O=Cc1c[nH][c]n1 | 107.3 |
| C-C | CC(C)(C)c1n[c]c[nH]1 + formyl radical, [CH]=O | 105.8 |
| C-H | [CH2]C(C)(C)c1nc(C=O)c[nH]1 + hydrogen atom, [H] | 102.2 |
| C-H | CC(C)(C)c1nc([C]=O)c[nH]1 + hydrogen atom, [H] | 92.0 |
| C-H | CC(C)(C)c1nc(C=O)[c][nH]1 + hydrogen atom, [H] | 121.4 |
| N-H | CC(C)(C)C1=NC(C=O)=C[N]1 + hydrogen atom, [H] | 95.5 |

**OCc1ccc2cccc(-c3ccccc3)c2c1**

| bond | radicals formed | bond dissociation enthalpy (kcal/mol) |
| --- | --- | --- |
| C-O | hydroxyl radical, [OH] + [CH2]c1ccc2cccc(-c3ccccc3)c2c1 | 80.6 |
| C-C | [CH2]O + [c]1ccc2cccc(-c3ccccc3)c2c1 | 99.7 |
| C-C | OCc1ccc2ccc[c]c2c1 + phenyl radical, [c]1ccccc1 | 117.2 |
| O-H | [O]Cc1ccc2cccc(-c3ccccc3)c2c1 + hydrogen atom, [H] | 105.4 |
| C-H | O[CH]c1ccc2cccc(-c3ccccc3)c2c1 + hydrogen atom, [H] | 81.7 |
| C-H | OCc1[c]cc2cccc(-c3ccccc3)c2c1 + hydrogen atom, [H] | 113.2 |
| C-H | OCc1c[c]c2cccc(-c3ccccc3)c2c1 + hydrogen atom, [H] | 112.9 |
| C-H | OCc1ccc2[c]ccc(-c3ccccc3)c2c1 + hydrogen atom, [H] | 113.2 |
| C-H | OCc1ccc2c[c]cc(-c3ccccc3)c2c1 + hydrogen atom, [H] | 112.8 |
| C-H | OCc1ccc2cc[c]c(-c3ccccc3)c2c1 + hydrogen atom, [H] | 113.0 |
| C-H | OCc1ccc2cccc(-c3[c]cccc3)c2c1 + hydrogen atom, [H] | 113.1 |
| C-H | OCc1ccc2cccc(-c3c[c]ccc3)c2c1 + hydrogen atom, [H] | 112.5 |
| C-H | OCc1ccc2cccc(-c3cc[c]cc3)c2c1 + hydrogen atom, [H] | 112.9 |
| C-H | OCc1[c]c2c(-c3ccccc3)cccc2cc1 + hydrogen atom, [H] | 112.1 |

**CC(=O)OC1C=CC(c2ccncc2)C=C1**

| bond | radicals formed | bond dissociation enthalpy (kcal/mol) |
| --- | --- | --- |
| C-C | methyl radical, [CH3] + O=[C]OC1C=CC(c2ccncc2)C=C1 | 93.6 |
| C-O | acetyl radical, C[C]=O + [O]C1C=CC(c2ccncc2)C=C1 | 100.7 |
| C-O | CC([O])=O + [CH]1C=CC(c2ccncc2)C=C1 | 65.2 |
| C-C | CC(=O)OC1C=C[CH]C=C1 + [c]1ccncc1 | 78.4 |
| C-H | [CH2]C(=O)OC1C=CC(c2ccncc2)C=C1 + hydrogen atom, [H] | 98.5 |
| C-H | CC(=O)O[C]1C=CC(c2ccncc2)C=C1 + hydrogen atom, [H] | 77.6 |
| C-H | CC(=O)OC1[C]=CC(c2ccncc2)C=C1 + hydrogen atom, [H] | 111.3 |
| C-H | CC(=O)OC1C=[C]C(c2ccncc2)C=C1 + hydrogen atom, [H] | 110.6 |
| C-H | CC(=O)OC1C=C[C](c2ccncc2)C=C1 + hydrogen atom, [H] | 71.0 |
| C-H | CC(=O)OC1C=CC(c2[c]cncc2)C=C1 + hydrogen atom, [H] | 113.2 |
| C-H | CC(=O)OC1C=CC(c2c[c]ncc2)C=C1 + hydrogen atom, [H] | 107.2 |

**C(=CC1CC1c1cccs1)c1cccs1**

| bond | radicals formed | bond dissociation enthalpy (kcal/mol) |
| --- | --- | --- |
| C-C | [CH]=Cc1cccs1 + [CH]1CC1c1cccs1 | 111.8 |
| C-C | [CH]1CC1C=Cc1cccs1 + [c]1cccs1 | 117.8 |
| C-C | [CH]=CC1CC1c1cccs1 + [c]1cccs1 | 124.0 |
| C-H | [C](=CC1CC1c1cccs1)c1cccs1 + hydrogen atom, [H] | 102.6 |
| C-H | [C](=Cc1cccs1)C1CC1c1cccs1 + hydrogen atom, [H] | 107.5 |
| C-H | C(=Cc1cccs1)[C]1CC1c1cccs1 + hydrogen atom, [H] | 90.5 |
| C-H | [CH]1C(C=Cc2cccs2)C1c1cccs1 + hydrogen atom, [H] | 109.0 |
| C-H | C(=CC1C[C]1c1cccs1)c1cccs1 + hydrogen atom, [H] | 95.5 |
| C-H | [c]1ccsc1C1CC1C=Cc1cccs1 + hydrogen atom, [H] | 115.9 |
| C-H | [c]1csc(C2CC2C=Cc2cccs2)c1 + hydrogen atom, [H] | 115.6 |
| C-H | [c]1ccc(C2CC2C=Cc2cccs2)s1 + hydrogen atom, [H] | 118.1 |
| C-H | [c]1ccsc1C=CC1CC1c1cccs1 + hydrogen atom, [H] | 115.9 |
| C-H | [c]1csc(C=CC2CC2c2cccs2)c1 + hydrogen atom, [H] | 115.7 |
| C-H | [c]1ccc(C=CC2CC2c2cccs2)s1 + hydrogen atom, [H] | 117.9 |

**CP(C)c1ccc(CO)s1**

| bond | radicals formed | bond dissociation enthalpy (kcal/mol) |
| --- | --- | --- |
| C-P | methyl radical, [CH3] + C[P]c1ccc(CO)s1 | 69.3 |
| C-P | C[P]C + OCc1cc[c]s1 | 92.9 |
| C-C | CP(C)c1cc[c]s1 + [CH2]O | 103.0 |
| C-O | [CH2]c1ccc(P(C)C)s1 + hydroxyl radical, [OH] | 78.3 |
| C-H | [CH2]P(C)c1ccc(CO)s1 + hydrogen atom, [H] | 98.1 |
| C-H | CP(C)c1[c]cc(CO)s1 + hydrogen atom, [H] | 115.3 |
| C-H | CP(C)c1c[c]c(CO)s1 + hydrogen atom, [H] | 115.3 |
| C-H | CP(C)c1ccc([CH]O)s1 + hydrogen atom, [H] | 82.1 |
| O-H | CP(C)c1ccc(C[O])s1 + hydrogen atom, [H] | 106.2 |